# Geometry, calculated (isolated molecules, Å, at the energy minimum)

## FC(F)(F)O[C@H]1C=CCC[C@@H]1c1ccncc1, C12H12F3NO

29
FC(F)(F)O[C@H]1C=CCC[C@@H]1c1ccncc1
H -1.309 3.946 0.750
C 0.502 -0.889 -0.802
C -0.369 0.620 0.990
C -0.999 2.960 0.425
F -0.705 -0.150 3.618
H -1.003 2.200 2.387
H 2.645 -0.723 -0.699
C 1.802 -1.371 -0.902
H 3.021 -3.087 -1.332
H -1.596 3.215 -1.604
C 2.014 -2.699 -1.254
C -0.216 -3.098 -1.408
H -1.007 -3.809 -1.613
O 0.681 0.230 1.916
F -0.074 -1.806 2.411
C -0.528 -1.790 -1.063
H -1.189 -0.096 1.086
F 1.350 -0.808 3.683
H 1.180 1.074 -0.372
C -0.787 2.745 -1.043
H -1.697 0.821 -1.338
C 0.228 0.538 -0.409
H -1.566 -1.490 -1.001
N 1.031 -3.565 -1.508
H 0.131 3.256 -1.351
C -0.825 2.005 1.338
C -0.698 1.263 -1.386
C 0.317 -0.616 2.882
H -0.335 1.122 -2.404

Rotational constants (GHz): 0.549, 0.437, 0.280

## FC(F)(F)O[C@H]1CCC=C[C@@H]1Br, C7H8BrF3O

20
FC(F)(F)O[C@H]1CCC=C[C@@H]1Br
H -1.730 1.297 0.396
C -1.748 -0.814 -0.041
H -1.520 -1.461 -0.891
O 0.796 -0.225 -1.130
H -2.832 -0.834 0.078
H 0.407 -1.281 2.653
C -1.288 0.611 -0.326
Br 0.433 1.888 2.385
F 2.838 0.665 -1.058
H -1.536 -2.261 1.626
C -1.099 -1.373 1.188
F 2.295 -0.760 -2.584
H -1.591 0.928 -1.322
C -0.012 -0.845 1.756
H 0.561 1.726 -0.447
C 1.837 0.226 -1.835
C 0.216 0.725 -0.198
F 1.510 1.246 -2.638
H 1.770 0.202 1.195
C 0.694 0.338 1.196

Rotational constants (GHz): 0.997, 0.442, 0.360

## FC(F)(F)O[C@H]1CCC=C[C@@H]1CCl, C8H10ClF3O

23
FC(F)(F)O[C@H]1CCC=C[C@@H]1CCl
F 2.989 -0.223 2.568
C -1.523 -0.687 -1.101
H 1.729 1.404 -0.922
Cl -2.315 -0.188 1.902
H 0.061 -1.892 -0.331
C 0.961 0.657 -1.111
C -1.373 0.331 -1.948
C -0.536 -1.026 -0.017
H -2.404 -1.315 -1.164
F 2.349 1.579 1.571
C 1.958 0.368 1.989
F 1.021 0.576 2.922
H 0.151 1.440 -2.946
C 0.433 0.121 0.203
C -1.228 -1.457 1.266
O 1.527 -0.411 0.995
H -0.506 -1.673 2.048
H -0.063 0.912 0.769
H 1.423 -0.168 -1.657
H -0.481 2.216 -1.516
C -0.185 1.246 -1.927
H -2.142 0.520 -2.686
H -1.848 -2.332 1.092

Rotational constants (GHz): 0.916, 0.552, 0.404

## FC(F)(F)O[C@H]1CCC=C[C@H]1Oc1ccccc1, C13H13F3O2

31
FC(F)(F)O[C@H]1CCC=C[C@H]1Oc1ccccc1
H 0.027 -4.605 0.924
C -0.231 -2.527 0.489
C 0.537 0.110 -0.209
C -1.069 3.052 -1.108
F -2.018 2.267 -1.625
H 2.691 1.315 2.226
H -4.022 -3.229 0.759
O -0.828 -0.208 0.003
H 0.994 -0.675 -0.823
H 0.128 1.189 -2.010
C 2.206 1.227 1.262
C 2.014 1.861 -1.163
O -0.193 2.389 -0.352
H 2.597 1.055 -1.614
C -0.693 -3.812 0.776
H -3.210 -0.943 0.246
C -1.151 -1.500 0.296
C -2.961 -3.039 0.685
H 2.236 3.206 0.511
C -2.049 -4.077 0.875
C -2.519 -1.759 0.398
F -0.484 3.666 -2.152
C 1.284 0.280 1.085
C 0.580 1.380 -1.038
H 2.055 2.714 -1.837
H 3.676 2.291 0.141
H 0.832 -2.349 0.432
H -2.396 -5.075 1.097
C 2.589 2.219 0.205
H 1.028 -0.399 1.888
F -1.652 3.974 -0.364

Rotational constants (GHz): 0.700, 0.260, 0.206

## FC(F)(F)O[C@H]1CCC=C[C@@H]1Oc1ccccc1, C13H13F3O2

31
FC(F)(F)O[C@H]1CCC=C[C@@H]1Oc1ccccc1
C 1.706 -2.554 1.242
F 3.707 2.153 0.639
H -5.004 0.369 -1.294
H 3.466 -1.864 0.271
H 0.713 0.549 -0.853
H -4.527 2.785 -0.977
H 0.128 -2.053 2.535
O 2.292 0.532 0.502
C 2.671 1.691 -0.036
H 2.408 -0.996 -1.743
C 1.759 -1.339 -0.940
C -2.569 2.430 -0.177
H 0.104 0.241 1.614
C -3.112 -0.265 -0.536
H 0.906 -1.851 -1.390
C -1.885 0.131 -0.001
C -4.056 0.687 -0.883
C 0.224 -0.581 0.904
F 1.701 2.620 0.004
H -0.662 1.821 0.573
C 1.208 -0.150 -0.182
H 2.704 -3.226 -0.513
C -3.791 2.043 -0.704
F 3.023 1.577 -1.324
H 1.997 -3.405 1.845
H -3.303 -1.321 -0.664
O -1.035 -0.895 0.312
C 2.496 -2.286 -0.002
C -1.606 1.483 0.177
C 0.680 -1.802 1.639
H -2.344 3.478 -0.039

Rotational constants (GHz): 0.600, 0.300, 0.223

## FC(F)(F)O[C@H]1CCC=C[C@@H]1[SiH3], C7H11F3OSi

23
FC(F)(F)O[C@H]1CCC=C[C@@H]1[SiH3]
C 0.274 0.606 -2.091
C -0.444 -0.941 -0.257
H -2.561 -1.713 1.339
H -0.280 -1.384 -2.419
H -2.718 -2.281 -1.001
C 1.979 -0.612 1.918
H -3.059 -0.010 -0.286
F 3.296 -0.710 1.856
Si -2.294 -1.248 -0.038
H -1.245 1.646 0.101
C -0.165 1.519 0.199
C 0.091 0.112 0.703
C -0.141 -0.597 -1.688
H 0.027 -1.898 -0.009
F 1.476 -1.846 2.089
H 1.579 1.893 -1.012
C 0.505 1.751 -1.151
H 0.128 2.675 -1.591
H 0.484 0.766 -3.140
H 0.188 2.238 0.937
H -0.327 -0.017 1.702
O 1.541 -0.022 0.809
F 1.666 0.071 3.029

Rotational constants (GHz): 1.174, 0.573, 0.474